Computed electron affinities of radicals (isolated molecules, 298.15 K, ±0.5 kcal/mol)

| radical | anion | electron affinity (kcal/mol) |
| --- | --- | --- |
| O=C([CH]F)OCCO | O=C([CH-]F)OCCO | 49.3 |
| [O]CCOC(=O)CF | O=C(CF)OCC[O-] | 57.2 |